## Electron affinities of radicals (computed, isolated molecules, 298.15 K, ±0.4 kcal/mol)

{"radical": "N[CH]C(=O)NO", "anion": "N[CH-]C(=O)NO", "electron_affinity_kcal_per_mol": 31.8}
{"radical": "NCC(=O)[N]O", "anion": "NCC(=O)[N-]O", "electron_affinity_kcal_per_mol": 58.0}
{"radical": "NCC(=O)N[O]", "anion": "NCC(=O)N[O-]", "electron_affinity_kcal_per_mol": 40.3}